# Computed conformers (isolated molecules, atoms numbered as in the SMILES, hydrogens last, from a machine-learned potential, ±0.4 kJ/mol)

## CCO[C@H]1CCC[C@H]1[Si](C)(C)CF

conformer	shape	ΔE (kJ/mol)
1	C1-C2-O3-C4 175°; C2-O3-C4-C5 80°; C7-C8-Si9-C10 175°; C8-Si9-C12-F13 -57°	0.00
2	C1-C2-O3-C4 178°; C2-O3-C4-C5 81°; C7-C8-Si9-C10 -86°; C8-Si9-C12-F13 54°	2.16
3	C1-C2-O3-C4 174°; C2-O3-C4-C5 78°; C7-C8-Si9-C10 160°; C8-Si9-C12-F13 58°	3.61
4	C1-C2-O3-C4 176°; C2-O3-C4-C5 84°; C7-C8-Si9-C10 -76°; C8-Si9-C12-F13 -65°	4.98
5	C1-C2-O3-C4 83°; C2-O3-C4-C5 78°; C7-C8-Si9-C10 170°; C8-Si9-C12-F13 -58°	7.37

## CCO[C@H]1CCC[C@@H]1[Si](C)(C)CF

conformer	shape	ΔE (kJ/mol)
1	C1-C2-O3-C4 178°; C2-O3-C4-C5 169°; C7-C8-Si9-C10 -67°; C8-Si9-C12-F13 -61°	0.00
2	C1-C2-O3-C4 179°; C2-O3-C4-C5 82°; C7-C8-Si9-C10 64°; C8-Si9-C12-F13 -51°	0.98
3	C1-C2-O3-C4 -179°; C2-O3-C4-C5 81°; C7-C8-Si9-C10 179°; C8-Si9-C12-F13 180°	2.47
4	C1-C2-O3-C4 173°; C2-O3-C4-C5 67°; C7-C8-Si9-C10 -81°; C8-Si9-C12-F13 -64°	3.28
5	C1-C2-O3-C4 -82°; C2-O3-C4-C5 170°; C7-C8-Si9-C10 -67°; C8-Si9-C12-F13 -59°	4.90

## CCO[C@H]1CCC[C@]2(B(O)O)C[C@H](N(C)C)CC[C@H]12

conformer	shape	ΔE (kJ/mol)
1	C1-C2-O3-C4 81°; C2-O3-C4-C5 75°; C7-C8-B9-O10 -79°; C8-B9-O10-H32 176°; C8-B9-O11-H33 5°	0.00
2	C1-C2-O3-C4 81°; C2-O3-C4-C5 77°; C7-C8-B9-O10 -93°; C8-B9-O10-H32 175°; C8-B9-O11-H33 -176°	11.18
3	C1-C2-O3-C4 85°; C2-O3-C4-C5 85°; C7-C8-B9-O10 -39°; C8-B9-O10-H32 -176°; C8-B9-O11-H33 177°	18.76
4	C1-C2-O3-C4 -163°; C2-O3-C4-C5 -61°; C7-C8-B9-O10 -174°; C8-B9-O10-H32 -180°; C8-B9-O11-H33 178°	24.97

## CCO[C@H]1CCC[C@]2(Br)N[C@@H](S)C[C@H]12

conformer	shape	ΔE (kJ/mol)
1	C1-C2-O3-C4 179°; C2-O3-C4-C5 80°; N10-C11-S12-H29 65°; O3 on C4 equatorial; Br9 on C8 equatorial; N10 on C8 axial; C13 on C14 equatorial	0.00
2	C1-C2-O3-C4 -168°; C2-O3-C4-C5 -50°; N10-C11-S12-H29 65°; O3 on C4 equatorial; Br9 on C8 equatorial; N10 on C8 axial; C13 on C14 equatorial	7.46
3	C1-C2-O3-C4 83°; C2-O3-C4-C5 86°; N10-C11-S12-H29 -90°; O3 on C4 equatorial; Br9 on C8 equatorial; N10 on C8 axial; C13 on C14 equatorial	11.46
4	C1-C2-O3-C4 -172°; C2-O3-C4-C5 167°; N10-C11-S12-H29 50°	24.99

## CCO[C@H]1CCC[C@@]2(Br)N[C@H](S)C[C@H]12

conformer	shape	ΔE (kJ/mol)
1	C1-C2-O3-C4 178°; C2-O3-C4-C5 147°; N10-C11-S12-H29 -65°; O3 on C4 equatorial; Br9 on C8 axial; N10 on C8 equatorial; C13 on C14 equatorial	0.00
2	C1-C2-O3-C4 174°; C2-O3-C4-C5 77°; N10-C11-S12-H29 90°; O3 on C4 equatorial; Br9 on C8 axial; N10 on C8 equatorial; C13 on C14 equatorial	5.39
3	C1-C2-O3-C4 178°; C2-O3-C4-C5 146°; N10-C11-S12-H29 92°; O3 on C4 equatorial; Br9 on C8 axial; N10 on C8 equatorial; C13 on C14 equatorial	7.65
4	C1-C2-O3-C4 82°; C2-O3-C4-C5 88°; N10-C11-S12-H29 92°; O3 on C4 equatorial; Br9 on C8 axial; N10 on C8 equatorial; C13 on C14 equatorial	8.85
5	C1-C2-O3-C4 -170°; C2-O3-C4-C5 -57°; N10-C11-S12-H29 -66°; O3 on C4 equatorial; Br9 on C8 axial; N10 on C8 equatorial; C13 on C14 equatorial	8.95

## CCO[C@H]1CCC[C@]2(C(=O)OC3CCC3)CCCS[C@H]2N1CN

conformer	shape	ΔE (kJ/mol)
1	C1-C2-O3-C4 -155°; C2-O3-C4-C5 165°; C7-C8-C9-O10 -31°; C8-C9-O11-C12 175°; C9-O11-C12-C13 176°; C7 on C8 equatorial; C9 on C8 axial; N21 on C20 equatorial	0.00
2	C1-C2-O3-C4 -83°; C2-O3-C4-C5 165°; C7-C8-C9-O10 159°; C8-C9-O11-C12 -177°; C9-O11-C12-C13 -178°; C7 on C8 equatorial; C9 on C8 axial; N21 on C20 equatorial	4.54
3	C1-C2-O3-C4 63°; C2-O3-C4-C5 145°; C7-C8-C9-O10 -28°; C8-C9-O11-C12 179°; C9-O11-C12-C13 178°; C7 on C8 equatorial; C9 on C8 axial; N21 on C20 equatorial	12.09
4	C1-C2-O3-C4 -179°; C2-O3-C4-C5 92°; C7-C8-C9-O10 -13°; C8-C9-O11-C12 -179°; C9-O11-C12-C13 -82°; C7 on C8 equatorial; C9 on C8 axial; N21 on C20 equatorial	15.03
5	C1-C2-O3-C4 -109°; C2-O3-C4-C5 78°; C7-C8-C9-O10 -98°; C8-C9-O11-C12 -173°; C9-O11-C12-C13 80°; C7 on C8 equatorial; C9 on C8 axial; N21 on C20 equatorial	17.33